**Conformers, computed (gas phase, atoms numbered as in the SMILES, hydrogens last, ±0.1 kcal/mol)**

C=C[C@@H]1C=CCC1:

conformer: shape; energy above the lowest (kcal/mol)
1: C1-C2-C3-C4 -122°; 0.00
2: C1-C2-C3-C4 -120°; 0.35
3: C1-C2-C3-C4 8°; 0.50
4: C1-C2-C3-C4 9°; 0.81
5: C1-C2-C3-C4 114°; 1.49

17
C=C[C@@H]1C=CCC1 conformer 1, 0.00 kcal/mol
C 2.2711 -0.1141 -1.7127
C 1.0583 0.2511 -1.2997
C 0.3698 -0.2920 -0.0878
C -0.9710 -0.9299 -0.3761
C -1.8924 -0.5874 0.5251
C -1.3310 0.3378 1.5719
C -0.0123 0.8029 0.9328
H 2.8461 -0.8546 -1.1719
H 2.7198 0.3169 -2.5958
H 0.5046 0.9978 -1.8615
H 1.0279 -1.0351 0.3759
H -1.1211 -1.6169 -1.1971
H -2.9073 -0.9587 0.5431
H -1.9953 1.1689 1.8082
H -1.1594 -0.2071 2.5043
H -0.1884 1.7312 0.3866
H 0.7805 0.9892 1.6544

17
C=C[C@@H]1C=CCC1 conformer 2, 0.35 kcal/mol
C -1.8236 1.7800 -1.0569
C -1.1443 0.9706 -0.2458
C 0.0155 0.1156 -0.6664
C -0.2844 -1.3455 -0.4187
C 0.3694 -1.8192 0.6427
C 1.2498 -0.7738 1.2728
C 1.2701 0.3415 0.2112
H -1.5646 1.8670 -2.1043
H -2.6530 2.3721 -0.6985
H -1.4298 0.8968 0.7996
H 0.2259 0.3158 -1.7187
H -1.0055 -1.8955 -1.0066
H 0.2605 -2.8186 1.0398
H 2.2487 -1.1455 1.5002
H 0.8185 -0.4328 2.2178
H 1.2896 1.3406 0.6430
H 2.1574 0.2307 -0.4113

17
C=C[C@@H]1C=CCC1 conformer 3, 0.50 kcal/mol
C -0.4234 -1.8548 1.3103
C 0.5892 -1.4778 0.5306
C 0.9498 -0.0584 0.1780
C 0.1615 0.9691 0.9489
C -0.7908 1.5280 0.2006
C -0.7884 0.9821 -1.2027
C 0.5782 0.2814 -1.2871
H -0.6243 -2.9004 1.4931
H -1.0736 -1.1297 1.7805
H 1.2126 -2.2406 0.0747
H 2.0249 0.0607 0.3310
H 0.3278 1.1685 1.9980
H -1.5081 2.2555 0.5536
H -0.9018 1.7566 -1.9607
H -1.6146 0.2790 -1.3359
H 0.5679 -0.5997 -1.9270
H 1.3131 0.9805 -1.6860

17
C=C[C@@H]1C=CCC1 conformer 4, 0.81 kcal/mol
C 0.6406 -1.4533 2.0061
C 1.2499 -0.8553 0.9831
C 0.6773 0.2600 0.1618
C -0.6062 0.8707 0.6641
C -1.4644 1.1119 -0.3275
C -0.9046 0.6988 -1.6629
C 0.2868 -0.1892 -1.2678
H -0.3428 -1.1480 2.3368
H 1.1106 -2.2698 2.5348
H 2.2332 -1.2029 0.6829
H 1.4368 1.0493 0.0953
H -0.7635 1.1353 1.7001
H -2.4229 1.5972 -0.2105
H -1.6266 0.1733 -2.2873
H -0.5813 1.5809 -2.2231
H 1.1179 -0.1310 -1.9682
H -0.0410 -1.2279 -1.2177

CN([C@@H]1CCCSCC1)[C@@]1(OCB(O)O)CSCN1:

conformer: shape | energy above the lowest (kcal/mol)
1: C1-N2-C3-C4 59°; C1-N2-C10-O11 -64°; N2-C10-O11-C12 -63°; C10-O11-C12-B13 170°; O11-C12-B13-O14 0°; hydrogen bond O14-H···O11 2.16 Å | 0.00
2: C1-N2-C3-C4 -50°; C1-N2-C10-O11 166°; N2-C10-O11-C12 -65°; C10-O11-C12-B13 171°; O11-C12-B13-O14 -177°; hydrogen bond O15-H···O11 2.16 Å | 1.01
3: C1-N2-C3-C4 85°; C1-N2-C10-O11 72°; N2-C10-O11-C12 169°; C10-O11-C12-B13 173°; O11-C12-B13-O14 177°; hydrogen bond O15-H···O11 2.13 Å | 1.16
4: C1-N2-C3-C4 89°; C1-N2-C10-O11 -41°; N2-C10-O11-C12 -67°; C10-O11-C12-B13 164°; O11-C12-B13-O14 168° | 5.07

CC[C@@H]1C[C@@H](NC(C)=O)[C@@H](/C=N\c2cnco2)CC[C@H]1B(O)O:

1: C1-C2-C3-C4 -176°; C4-C5-N6-C7 -159°; C5-N6-C7-C8 -178°; C5-C10-C11-N12 -156°; C11-N12-C13-C14 -179° | 0.00
2: C1-C2-C3-C4 -176°; C4-C5-N6-C7 -154°; C5-N6-C7-C8 -176°; C5-C10-C11-N12 -91°; C11-N12-C13-C14 167° | 0.63
3: C1-C2-C3-C4 -176°; C4-C5-N6-C7 -159°; C5-N6-C7-C8 -177°; C5-C10-C11-N12 -146°; C11-N12-C13-C14 -19° | 2.22
4: C1-C2-C3-C4 -73°; C4-C5-N6-C7 -158°; C5-N6-C7-C8 -178°; C5-C10-C11-N12 -134°; C11-N12-C13-C14 50° | 2.81
5: C1-C2-C3-C4 -53°; C4-C5-N6-C7 -152°; C5-N6-C7-C8 -175°; C5-C10-C11-N12 -118°; C11-N12-C13-C14 30° | 3.21

CC[C@@H]1C[C@@H](NC(C)=O)[C@H](/C=N/c2cnco2)CC[C@@H]1B(O)O:

1: C1-C2-C3-C4 -57°; C4-C5-N6-C7 -155°; C5-N6-C7-C8 -170°; C5-C10-C11-N12 94°; C11-N12-C13-C14 178° | 0.00
2: C1-C2-C3-C4 -162°; C4-C5-N6-C7 -141°; C5-N6-C7-C8 -179°; C5-C10-C11-N12 117°; C11-N12-C13-C14 -180° | 1.38
3: C1-C2-C3-C4 179°; C4-C5-N6-C7 -159°; C5-N6-C7-C8 -174°; C5-C10-C11-N12 97°; C11-N12-C13-C14 34° | 2.35
4: C1-C2-C3-C4 -177°; C4-C5-N6-C7 -75°; C5-N6-C7-C8 177°; C5-C10-C11-N12 -145°; C11-N12-C13-C14 -179° | 6.27
5: C1-C2-C3-C4 -72°; C4-C5-N6-C7 -145°; C5-N6-C7-C8 7°; C5-C10-C11-N12 7°; C11-N12-C13-C14 37° | 8.42

CO[C@@H](O)C[C@@H](F)[C@@H](C)c1cc(C)c(C)c(C#CN(C)C)n1:

1: C1-O2-C3-O4 60°; O2-C3-O4-H27 57°; O2-C3-C5-C6 -43°; C3-C5-C6-F7 165°; C5-C6-C8-C9 -35°; hydrogen bond O4-H···N22 1.77 Å | 0.00
2: C1-O2-C3-O4 62°; O2-C3-O4-H27 85°; O2-C3-C5-C6 -64°; C3-C5-C6-F7 -58°; C5-C6-C8-C9 56° | 3.35
3: C1-O2-C3-O4 164°; O2-C3-O4-H27 61°; O2-C3-C5-C6 -44°; C3-C5-C6-F7 159°; C5-C6-C8-C9 -30°; hydrogen bond O4-H···N22 1.76 Å | 4.29
4: C1-O2-C3-O4 64°; O2-C3-O4-H27 84°; O2-C3-C5-C6 -172°; C3-C5-C6-F7 87°; C5-C6-C8-C9 -47° | 4.32
5: C1-O2-C3-O4 74°; O2-C3-O4-H27 -80°; O2-C3-C5-C6 -178°; C3-C5-C6-F7 -178°; C5-C6-C8-C9 -174° | 4.41

CS/C(O)=C\C(=O)CCO:

1: C1-S2-C3-O4 136°; S2-C3-O4-H14 -17°; C3-C5-C6-O7 -1°; C5-C6-C8-C9 171°; C6-C8-C9-O10 63°; hydrogen bond O10-H···O7 2.10 Å | 0.00
2: C1-S2-C3-O4 -134°; S2-C3-O4-H14 16°; C3-C5-C6-O7 -2°; C5-C6-C8-C9 178°; C6-C8-C9-O10 63°; hydrogen bond O10-H···O7 2.12 Å | 0.02
3: C1-S2-C3-O4 142°; S2-C3-O4-H14 -18°; C3-C5-C6-O7 -8°; C5-C6-C8-C9 -146°; C6-C8-C9-O10 70° | 2.80
4: C1-S2-C3-O4 68°; S2-C3-O4-H14 17°; C3-C5-C6-O7 176°; C5-C6-C8-C9 -180°; C6-C8-C9-O10 -64°; hydrogen bond O10-H···O7 2.15 Å | 2.83
5: C1-S2-C3-O4 135°; S2-C3-O4-H14 -16°; C3-C5-C6-O7 1°; C5-C6-C8-C9 180°; C6-C8-C9-O10 -179° | 2.87